Calculated bonds broken and formed (gas phase, 298.15 K, bond dissociation enthalpies in kcal/mol, ±0.5 kcal/mol)

NCC(=O)NCC1CO1 + O (water) → NCC(=O)NCO + C1CO1 (ethylene oxide); broken C-C in NCC(=O)NCC1CO1 89.8, O-H in O (water) 118.6; formed C-O in NCC(=O)NCO 92.4, C-H in C1CO1 (ethylene oxide) 103.9; ΔH 208.4 - 196.3 = 12.1 kcal/mol

FC(F)(F)c1ccc(S)cc1 + Cl (hydrogen chloride) → FC(F)(F)c1ccc(Cl)cc1 + S (hydrogen sulfide); broken C-S in FC(F)(F)c1ccc(S)cc1 88.0, Cl-H in Cl (hydrogen chloride) 103.0; formed C-Cl in FC(F)(F)c1ccc(Cl)cc1 96.7, S-H in S (hydrogen sulfide) 90.9; ΔH 191.0 - 187.6 = 3.4 kcal/mol

C1CCOCNC1 + Cl (hydrogen chloride) → ClC1CCCOCN1 + [H][H] (hydrogen); broken C-H in C1CCOCNC1 91.2, Cl-H in Cl (hydrogen chloride) 103.0; formed C-Cl in ClC1CCCOCN1 78.3, H-H in [H][H] (hydrogen) 104.1; ΔH 194.2 - 182.4 = 11.8 kcal/mol

N#CCN=CCO + F (hydrogen fluoride) → OCF + C=NCC#N; broken C-C in N#CCN=CCO 89.8, F-H in F (hydrogen fluoride) 136.3; formed C-F in OCF 116.6, C-H in C=NCC#N 98.3; ΔH 226.1 - 214.9 = 11.2 kcal/mol